Reaction thermochemistry (calculated, isolated molecules, 298.15 K, machine-learned potential, ±0.03 eV):

| reaction | type | heat of reaction (eV) |
| --- | --- | --- |
| CC(=O)NCNC(=O)OCC=O + hydrogen ([H][H]) → CC(=O)NCNC(=O)OCCO | reverse of the loss of hydrogen from the alcohol | -0.852 |
| CN=Cc1ccc(C#N)c([N+](=O)[O-])c1 + water (O) → CN=Cc1ccc(C#N)cc1 + nitric acid (O[N+](=O)[O-]) | reverse of the nitration of the aromatic ring with nitric acid | 1.014 |
| C=Cc1cc(S)c([N+](=O)[O-])c(CO)n1 + water (O) → C=Cc1cc(S)cc(CO)n1 + nitric acid (O[N+](=O)[O-]) | reverse of the nitration of the aromatic ring with nitric acid | 1.052 |
| acetamide (CC(N)=O) + CCN=[N+]=[N-] → CC(N=[N+]=[N-])C(N)=O + methane (C) | reverse of the exchange of groups with methane | -0.217 |